Calculated bond lengths and angles (gas phase, atoms numbered as in the SMILES, hydrogens last)

**NC[N@]1C[C@@H]1c1ccc(Cl)cc1**

| bond | length (Å) |
| --- | --- |
| N1-C2 | 1.439 |
| C2-N3 | 1.466 |
| N3-C4 | 1.459 |
| C4-C5 | 1.482 |
| C5-C6 | 1.489 |
| C6:C7 | 1.394 |
| C7:C8 | 1.391 |
| C8:C9 | 1.387 |
| C9-Cl10 | 1.730 |
| C9:C11 | 1.389 |
| C11:C12 | 1.388 |
| C5-N3 | 1.481 |
| C12:C6 | 1.398 |

| angle | value (degrees) |
| --- | --- |
| N1-C2-N3 | 113.4 |
| C2-N3-C4 | 114.6 |
| C2-N3-C5 | 116.7 |
| C4-N3-C5 | 60.5 |
| N3-C4-C5 | 60.5 |
| C4-C5-C6 | 123.4 |
| C4-C5-N3 | 59.0 |
| C6-C5-N3 | 122.0 |
| C5-C6-C7 | 123.8 |
| C5-C6-C12 | 118.0 |
| C7-C6-C12 | 118.2 |
| C6-C7-C8 | 121.1 |
| C7-C8-C9 | 119.3 |
| C8-C9-Cl10 | 119.6 |

**F[C@H]1C[C@@H]2c3ocnc3C[C@@H]2CS1**

| bond | length (Å) |
| --- | --- |
| F1-C2 | 1.396 |
| C2-C3 | 1.512 |
| C3-C4 | 1.530 |
| C4-C5 | 1.482 |
| C5:O6 | 1.362 |
| O6:C7 | 1.367 |
| C7:N8 | 1.293 |
| N8:C9 | 1.390 |
| C9-C10 | 1.489 |
| C10-C11 | 1.569 |
| C11-C12 | 1.521 |
| C12-S13 | 1.812 |
| S13-C2 | 1.796 |
| C11-C4 | 1.578 |
| C9:C5 | 1.337 |

| angle | value (degrees) |
| --- | --- |
| F1-C2-C3 | 108.1 |
| F1-C2-S13 | 110.8 |
| C3-C2-S13 | 112.2 |
| C2-C3-C4 | 111.2 |
| C3-C4-C5 | 114.6 |
| C3-C4-C11 | 114.5 |
| C5-C4-C11 | 99.2 |
| C4-C5-O6 | 134.2 |
| C4-C5-C9 | 116.5 |
| O6-C5-C9 | 109.3 |
| C5-O6-C7 | 102.4 |
| O6-C7-N8 | 115.9 |
| C7-N8-C9 | 102.7 |
| N8-C9-C10 | 138.3 |

**CC[C@H]1[C@H]2CCCC[C@@]12C(=O)c1cnc(N(N)CC)cc1Cl**

| bond | length (Å) |
| --- | --- |
| C1-C2 | 1.526 |
| C2-C3 | 1.504 |
| C3-C4 | 1.490 |
| C4-C5 | 1.517 |
| C5-C6 | 1.532 |
| C6-C7 | 1.520 |
| C7-C8 | 1.526 |
| C8-C9 | 1.521 |
| C9-C10 | 1.495 |
| C10=O11 | 1.218 |
| C10-C12 | 1.496 |
| C12:C13 | 1.390 |
| C13:N14 | 1.332 |
| N14:C15 | 1.340 |
| C15-N16 | 1.372 |
| N16-N17 | 1.414 |
| N16-C18 | 1.455 |
| C18-C19 | 1.521 |
| C15:C20 | 1.411 |
| C20:C21 | 1.376 |
| C21-Cl22 | 1.730 |
| C9-C3 | 1.533 |
| C21:C12 | 1.398 |
| C9-C4 | 1.524 |

| angle | value (degrees) |
| --- | --- |
| C1-C2-C3 | 110.7 |
| C2-C3-C4 | 123.9 |
| C2-C3-C9 | 122.7 |
| C4-C3-C9 | 60.5 |
| C3-C4-C5 | 124.7 |
| C3-C4-C9 | 61.1 |
| C5-C4-C9 | 120.3 |
| C4-C5-C6 | 116.0 |
| C5-C6-C7 | 111.1 |
| C6-C7-C8 | 110.5 |
| C7-C8-C9 | 111.8 |
| C8-C9-C10 | 118.8 |
| C8-C9-C3 | 120.7 |
| C8-C9-C4 | 118.2 |

**N[C@H]1CCC[C@@H]([N+](=O)[O-])C1**

| bond | length (Å) |
| --- | --- |
| N1-C2 | 1.458 |
| C2-C3 | 1.522 |
| C3-C4 | 1.524 |
| C4-C5 | 1.526 |
| C5-C6 | 1.520 |
| C6-N7 | 1.502 |
| N7=O8 | 1.221 |
| N7-O9 | 1.223 |
| C6-C10 | 1.520 |
| C10-C2 | 1.524 |

| angle | value (degrees) |
| --- | --- |
| N1-C2-C3 | 109.5 |
| N1-C2-C10 | 108.6 |
| C3-C2-C10 | 110.1 |
| C2-C3-C4 | 111.3 |
| C3-C4-C5 | 111.0 |
| C4-C5-C6 | 109.5 |
| C5-C6-N7 | 109.6 |
| C5-C6-C10 | 111.7 |
| N7-C6-C10 | 109.0 |
| C6-N7-O8 | 117.4 |
| C6-N7-O9 | 117.6 |
| O8-N7-O9 | 125.1 |
| C6-C10-C2 | 110.0 |

**CC(=O)NC/C(=N/O)c1ccc([N+](=O)[O-])cc1**

| bond | length (Å) |
| --- | --- |
| C1-C2 | 1.507 |
| C2=O3 | 1.219 |
| C2-N4 | 1.362 |
| N4-C5 | 1.445 |
| C5-C6 | 1.509 |
| C6=N7 | 1.284 |
| N7-O8 | 1.396 |
| C6-C9 | 1.481 |
| C9:C10 | 1.399 |
| C10:C11 | 1.388 |
| C11:C12 | 1.384 |
| C12-N13 | 1.469 |
| N13=O14 | 1.222 |
| N13-O15 | 1.222 |
| C12:C16 | 1.386 |
| C16:C17 | 1.386 |
| C17:C9 | 1.400 |

| angle | value (degrees) |
| --- | --- |
| C1-C2-O3 | 122.1 |
| C1-C2-N4 | 115.4 |
| O3-C2-N4 | 122.4 |
| C2-N4-C5 | 122.3 |
| N4-C5-C6 | 112.5 |
| C5-C6-N7 | 113.4 |
| C5-C6-C9 | 119.2 |
| N7-C6-C9 | 127.5 |
| C6-N7-O8 | 113.7 |
| C6-C9-C10 | 119.0 |
| C6-C9-C17 | 121.7 |
| C10-C9-C17 | 119.2 |
| C9-C10-C11 | 120.7 |
| C10-C11-C12 | 118.5 |